Electron affinities of radicals (calculated, isolated molecules, 298.15 K, machine-learned potential, ±3 kJ/mol)

radical: anion, electron affinity (kJ/mol)
CC(C)(C)[CH]C(=O)Nc1cccc(C2CC2)c1: CC(C)(C)[CH-]C(=O)Nc1cccc(C2CC2)c1, 182
CC(C)(C)CC(=O)[N]c1cccc(C2CC2)c1: CC(C)(C)CC(=O)[N-]c1cccc(C2CC2)c1, 264